Computed bond dissociation enthalpies (gas phase, 298.15 K, machine-learned potential, ±2 kJ/mol):

C[Si](C)(C)C(O)CC1CC1

bond: radicals formed | bond dissociation enthalpy (kJ/mol)
C-H: C[Si](C)(C)C(O)CC1[CH]C1 + [H] | 454.9
C-H: C[Si](C)(C)C(O)C[C]1CC1 + [H] | 444.4
C-H: [CH2][Si](C)(C)C(O)CC1CC1 + [H] | 423.7
C-C: [CH2]C(O)[Si](C)(C)C + [CH]1CC1 | 402.6
O-H: C[Si](C)(C)C([O])CC1CC1 + [H] | 396.7
C-H: C[Si](C)(C)C(O)[CH]C1CC1 + [H] | 396.2
C-Si: [CH3] + C[Si](C)C(O)CC1CC1 | 390.2
C-O: C[Si](C)(C)[CH]CC1CC1 + [OH] | 376.0
C-H: C[Si](C)(C)[C](O)CC1CC1 + [H] | 370.7
C-Si: C[Si](C)C + O[CH]CC1CC1 | 342.2
C-C: C[Si](C)(C)[CH]O + [CH2]C1CC1 | 328.2

C[Si](C)(C)C(O)CC=O

C-H: [CH2][Si](C)(C)C(O)CC=O + [H] | 422.2
O-H: C[Si](C)(C)C([O])CC=O + [H] | 404.8
C-Si: [CH3] + C[Si](C)C(O)CC=O | 390.9
C-O: C[Si](C)(C)[CH]CC=O + [OH] | 380.0
C-H: C[Si](C)(C)[C](O)CC=O + [H] | 374.6
C-H: C[Si](C)(C)C(O)C[C]=O + [H] | 374.4
C-H: C[Si](C)(C)C(O)[CH]C=O + [H] | 364.5
C-C: [CH2]C(O)[Si](C)(C)C + [CH]=O | 347.4
C-Si: C[Si](C)C + O=CC[CH]O | 344.6
C-C: C[Si](C)(C)[CH]O + [CH2]C=O | 318.7